**Enthalpies of homolysis (calculated, gas phase, 298.15 K, ±2 kJ/mol)**

CC(=O)Nc1ncccc1N

bond	radicals formed	enthalpy of homolysis (kJ/mol)
C-N	acetyl radical (C[C]=O) + [NH]c1ncccc1N	332.4
N-H	CC(=O)Nc1ncccc1[NH] + hydrogen atom ([H])	373.4
C-C	methyl radical ([CH3]) + Nc1cccnc1N[C]=O	375.5
N-H	CC(=O)[N]c1ncccc1N + hydrogen atom ([H])	392.9
C-H	[CH2]C(=O)Nc1ncccc1N + hydrogen atom ([H])	409.9
C-N	CC(=O)Nc1[c]cccn1 + amino radical ([NH2])	440.1
C-H	CC(=O)Nc1n[c]ccc1N + hydrogen atom ([H])	456.7
C-N	CC([NH])=O + Nc1[c]nccc1	459.8
C-H	CC(=O)Nc1ncc[c]c1N + hydrogen atom ([H])	472.5
C-H	CC(=O)Nc1nc[c]cc1N + hydrogen atom ([H])	475.7

CC(=S)OCO

bond	radicals formed	enthalpy of homolysis (kJ/mol)
C-O	CC([O])=S + [CH2]O	285.5
C-C	methyl radical ([CH3]) + OCO[C]=S	381.6
C-H	[CH2]C(=S)OCO + hydrogen atom ([H])	383.1
C-O	C[C]=S + [O]CO	395.7
C-H	CC(=S)O[CH]O + hydrogen atom ([H])	411.8
C-O	[CH2]OC(C)=S + hydroxyl radical ([OH])	421.4
O-H	CC(=S)OC[O] + hydrogen atom ([H])	434.4

NCc1cc(C=O)ccn1

bond	radicals formed	enthalpy of homolysis (kJ/mol)
C-N	amino radical ([NH2]) + [CH2]c1cc(C=O)ccn1	314.6
C-H	N[CH]c1cc(C=O)ccn1 + hydrogen atom ([H])	333.8
C-H	NCc1cc([C]=O)ccn1 + hydrogen atom ([H])	382.9
C-C	[CH2]N + O=Cc1c[c]ncc1	388.8
C-C	NCc1c[c]ccn1 + formyl radical ([CH]=O)	404.1
N-H	[NH]Cc1cc(C=O)ccn1 + hydrogen atom ([H])	416.2
C-H	NCc1cc(C=O)c[c]n1 + hydrogen atom ([H])	450.3
C-H	NCc1[c]c(C=O)ccn1 + hydrogen atom ([H])	476.2
C-H	NCc1cc(C=O)[c]cn1 + hydrogen atom ([H])	478.9

CN(C)CCC(Br)C=O

bond	radicals formed	enthalpy of homolysis (kJ/mol)
C-Br	CN(C)CC[CH]C=O + bromine atom ([Br])	262.4
C-N	methyl radical ([CH3]) + C[N]CCC(Br)C=O	332.0
C-C	[CH2]N(C)C + [CH2]C(Br)C=O	343.7
C-N	C[N]C + [CH2]CC(Br)C=O	344.4
C-C	CN(C)CC[CH]Br + formyl radical ([CH]=O)	349.3
C-C	[CH2]CN(C)C + O=C[CH]Br	353.0
C-H	CN(C)CC[C](Br)C=O + hydrogen atom ([H])	369.6
C-H	CN(C)CCC(Br)[C]=O + hydrogen atom ([H])	387.3
C-H	CN(C)[CH]CC(Br)C=O + hydrogen atom ([H])	392.2
C-H	[CH2]N(C)CCC(Br)C=O + hydrogen atom ([H])	400.0
C-H	CN(C)C[CH]C(Br)C=O + hydrogen atom ([H])	408.8

CC(=O)COC(=O)C=Cc1ccc(Cl)cc1

bond	radicals formed	enthalpy of homolysis (kJ/mol)
C-C	acetyl radical (C[C]=O) + [CH2]OC(=O)C=Cc1ccc(Cl)cc1	338.9
C-O	[CH2]C(C)=O + [O]C(=O)C=Cc1ccc(Cl)cc1	344.4
C-C	methyl radical ([CH3]) + O=[C]COC(=O)C=Cc1ccc(Cl)cc1	357.4
C-H	CC(=O)[CH]OC(=O)C=Cc1ccc(Cl)cc1 + hydrogen atom ([H])	377.0
C-H	[CH2]C(=O)COC(=O)C=Cc1ccc(Cl)cc1 + hydrogen atom ([H])	403.6
C-Cl	CC(=O)COC(=O)C=Cc1cc[c]cc1 + chlorine atom ([Cl])	406.1
C-O	CC(=O)C[O] + O=[C]C=Cc1ccc(Cl)cc1	412.9
C-H	CC(=O)COC(=O)C=[C]c1ccc(Cl)cc1 + hydrogen atom ([H])	440.6
C-C	CC(=O)CO[C]=O + [CH]=Cc1ccc(Cl)cc1	451.3
C-H	CC(=O)COC(=O)C=Cc1[c]cc(Cl)cc1 + hydrogen atom ([H])	471.3
C-H	CC(=O)COC(=O)[C]=Cc1ccc(Cl)cc1 + hydrogen atom ([H])	471.5
C-H	CC(=O)COC(=O)C=Cc1c[c]c(Cl)cc1 + hydrogen atom ([H])	479.8
C-C	[CH]=CC(=O)OCC(C)=O + Clc1cc[c]cc1	500.6

O=C(OC#Cn1cnnc1)c1cnc[nH]1

bond	radicals formed	enthalpy of homolysis (kJ/mol)
C-O	O=[C]c1cnc[nH]1 + [O]C#Cn1cnnc1	215.7
N-H	O=C(OC#Cn1cnnc1)C1=CN=C[N]1 + hydrogen atom ([H])	429.5
C-O	[O]C(=O)c1cnc[nH]1 + [C]#Cn1cnnc1	446.6
C-N	[C]#COC(=O)c1cnc[nH]1 + C1=NN=C[N]1	469.6
C-H	O=C(OC#Cn1cnnc1)c1cn[c][nH]1 + hydrogen atom ([H])	493.4
C-H	O=C(OC#Cn1cnnc1)c1[c]nc[nH]1 + hydrogen atom ([H])	494.3
C-C	O=[C]OC#Cn1cnnc1 + [c]1cnc[nH]1	500.7
C-H	O=C(OC#Cn1[c]nnc1)c1cnc[nH]1 + hydrogen atom ([H])	501.6